Proton affinity by substituent, calculated (gas phase, 298.15 K, machine-learned potential, ±1.8 kJ/mol)

substituent,molecule,product,proton affinity (kJ/mol)
fluoro,C=C(C)CC(F)=S,C=C(C)CC(F)=[SH+],791.5
H,C=C(C)CC=S,C=C(C)CC=[SH+],827.6
silyl,C=C(C)CC([SiH3])=S,C=C(C)CC([SiH3])=[SH+],844.5
methoxy,C=C(C)CC(=S)OC,C=C(C)CC(=[SH+])OC,870.6
methylthio,C=C(C)CC(=S)SC,C=C(C)CC(=[SH+])SC,884.5
amino,C=C(C)CC(N)=S,C=C(C)CC(N)=[SH+],897.8